Isomers, computed (isolated molecules, 298.15 K):

C4H7NOS (±0.17 kcal/mol)

| isomer | relative enthalpy (kcal/mol) |
| --- | --- |
| CS/C=C/C(N)=O | 0.0 |
| CS/C=C\C(N)=O | 2.2 |

C7H12OSi (±0.19 kcal/mol)

| isomer | relative enthalpy (kcal/mol) |
| --- | --- |
| CC(=O)[C@@H]1C[C@H]1/C=C\[SiH3] | 0.4 |
| CC(=O)[C@@H]1C[C@H]1/C=C/[SiH3] | 0.0 |
| CC(=O)[C@@H]1C[C@@H]1/C=C\[SiH3] | 1.6 |
| CC(=O)[C@@H]1C[C@@H]1/C=C/[SiH3] | 0.0 |

C14H15ClO (±0.7 kcal/mol)

| isomer | relative enthalpy (kcal/mol) |
| --- | --- |
| O=C(/C=C/C1CCC1)Cc1ccc(Cl)cc1 | 0.6 |
| C=C[C@@H](O/C=C/C1CC1)c1ccc(Cl)cc1 | 27.1 |
| CC(=O)C/C=C/[C@@H]1C[C@@H]1c1ccc(Cl)cc1 | 0.0 |

C5H11NS (±0.17 kcal/mol)

| isomer | relative enthalpy (kcal/mol) |
| --- | --- |
| CC/C=N\CSC | 3.5 |
| CC/C=N/CSC | 0.0 |